**Enthalpies of isomers of C10H14N2O2 (computed, isolated molecules, 298.15 K, from a machine-learned potential, ±0.2 kcal/mol)**

{"isomer": "C#C[C@H]1[C@@H](CC=C)NCC[C@H]1[N+](=O)[O-]", "relative_enthalpy_kcal_per_mol": 0.0}
{"isomer": "C#C[C@H]1[C@@H](CC=C)NCC[C@@H]1[N+](=O)[O-]", "relative_enthalpy_kcal_per_mol": 0.4}
{"isomer": "C#C[C@@H]1[C@@H](CC=C)NCC[C@H]1[N+](=O)[O-]", "relative_enthalpy_kcal_per_mol": 0.5}
{"isomer": "C#C[C@H]1[C@H](CC=C)NCC[C@H]1[N+](=O)[O-]", "relative_enthalpy_kcal_per_mol": 2.6}